**Tautomeric equilibria (computed, gas phase, 298.15 K, ±0.4 kcal/mol)**

tautomer A: tautomer B | ΔH (A to B) (kcal/mol) | ΔG (A to B) (kcal/mol) | B at equilibrium (%)
- N=c1[nH]cccc1F: Nc1ncccc1F | -13.7 | -13.7 | >99